**Calculated enthalpies of isomers (gas phase, 298.15 K)**

**C12H13N5O4S2 (±1 kcal/mol)**

{"isomer": "O=C(N[C@@H]1Nc2scnc2O1)N[C@]1(CCO)Cc2conc2S1", "relative_enthalpy_kcal_per_mol": 37.4}
{"isomer": "CS(=O)(=O)c1nccc(S[C@@H]2COC[C@@H]2C(=O)c2cnn[nH]2)n1", "relative_enthalpy_kcal_per_mol": 31.1}
{"isomer": "CNc1cnc(OC(=O)c2cncc(SC)n2)c(S(N)(=O)=O)c1", "relative_enthalpy_kcal_per_mol": 0.0}

**C13H13NO (±0.2 kcal/mol)**

{"isomer": "C=C/C=C(\\C(=O)C=C)c1ccc(N)cc1", "relative_enthalpy_kcal_per_mol": 1.0}
{"isomer": "C=C/C=C(/C(=O)C=C)c1ccc(N)cc1", "relative_enthalpy_kcal_per_mol": 0.0}